**Calculated deprotonation enthalpies of CCC1CCN(CO)C(=O)C1 (gas phase, 298.15 K, ±0.5 kcal/mol)**

ion formed: atom; deprotonation enthalpy (kcal/mol)
CCC1CCN(C[O-])C(=O)C1: O; 364.8
CCC1[CH-]C(=O)N(CO)CC1: C; 366.5